Computed geometry and vibrations of CS[C@H]1CCC[C@H]2[C@H]1CC[C@@H](Br)[C@@H]2B(O)O, C11H20BBrO2S (gas phase, Å, at the energy minimum)

36
CS[C@H]1CCC[C@H]2[C@H]1CC[C@@H](Br)[C@@H]2B(O)O C11H20BBrO2S
C -1.4096 -0.0112 1.4619
H 1.9382 -2.3541 -0.4944
C 1.5333 -1.7101 -1.2784
S 0.4823 2.7527 -0.4519
H -0.3292 -1.4886 -2.3220
H 1.8789 3.9857 -1.8936
O -3.0777 -1.6850 -1.3825
C -0.6136 -0.3049 0.1908
Br -0.1106 -3.9205 -2.0183
H 1.2528 -0.5298 1.1943
H -3.7712 -3.1987 0.3069
C 0.0687 -2.0430 -1.4703
H 2.0683 1.7522 0.9906
C 0.2207 1.7858 2.0989
H -0.3341 -2.4009 0.5870
B -2.2792 -2.1891 -0.3919
C 2.0734 3.1913 -1.1768
C 0.8592 0.0807 0.3684
H -1.6914 2.1037 1.1688
H 1.3115 0.3885 -1.7015
H -1.0615 -0.6829 2.2537
H 2.7524 3.5651 -0.4134
H -1.7941 1.6005 2.8446
C -0.7562 -1.7877 -0.2167
H 2.0893 -1.9160 -2.1928
O -2.8474 -3.0320 0.5091
C 1.0106 1.5416 0.8145
H -2.6261 -1.0933 -1.9842
C 1.6672 -0.2426 -0.8815
H 2.5261 2.3500 -1.6953
C -1.2504 1.4352 1.9140
H 0.6436 1.1517 2.8846
H -2.4659 -0.2398 1.3035
H 0.3365 2.8233 2.4110
H -1.0151 0.3225 -0.6173
H 2.7203 0.0000 -0.7199

Frequencies (harmonic, cm-1): 41, 46, 55, 77, 94, 117, 141, 150, 170, 173, 216, 232, 253, 270, 318, 347, 356, 378, 399, 437, 488, 490, 493, 530, 540, 586, 616, 672, 712, 736, 744, 806, 831, 858, 875, 888, 933, 940, 977, 982, 993, 1013, 1017, 1033, 1040, 1059, 1067, 1085, 1099, 1112, 1136, 1138, 1160, 1167, 1190, 1213, 1225, 1252, 1275, 1283, 1296, 1317, 1327, 1334, 1347, 1358, 1363, 1373, 1374, 1382, 1388, 1392, 1397, 1401, 1448, 1475, 1482, 1490, 1493, 1495, 1502, 1503, 2967, 2980, 3013, 3016, 3018, 3025, 3028, 3038, 3042, 3046, 3058, 3067, 3068, 3082, 3091, 3099, 3134, 3144, 3844, 3886
Zero-point energy: 808 kJ/mol
Entropy at 298.15 K (vibrations below 60 cm^-1 counted as 60): 557.0 J/(mol K)
Rotational constants (GHz): 0.596, 0.219, 0.181